## Heats of reaction, calculated (isolated molecules, 298.15 K, ±0.6 kcal/mol)

reaction: ΔH (kcal/mol)
CP(C)C1CCCCS1 + OO -> CP(C)C1CCCCS1=O + O: -52.2